# Computed acidities of C#CCNC(=O)c1cccc(CN)c1 (gas phase, 298.15 K, ±2 kJ/mol)

| ion formed | atom | deprotonation enthalpy (kJ/mol) |
| --- | --- | --- |
| C#CC[N-]C(=O)c1cccc(CN)c1 | N | 1448 |
| [C-]#CCNC(=O)c1cccc(CN)c1 | C | 1542 |
| C#CCNC(=O)c1cccc(C[NH-])c1 | N | 1597 |